Calculated effects of one substituent (isolated molecules, 298.15 K, machine-learned potential, ±0.6 kcal/mol)

Bond dissociation enthalpy:

| substituent | molecule | product | bond dissociation enthalpy (kcal/mol) |
| --- | --- | --- | --- |
| vinyl | C=Cc1ccc2ccc(C(F)(F)F)nc2c1 | C=Cc1ccc2c[c]c(C(F)(F)F)nc2c1 + [H] | 114.4 |
| H | FC(F)(F)c1ccc2ccccc2n1 | FC(F)(F)c1[c]cc2ccccc2n1 + [H] | 114.4 |
| tert-butyl | CC(C)(C)c1ccc2ccc(C(F)(F)F)nc2c1 | CC(C)(C)c1ccc2c[c]c(C(F)(F)F)nc2c1 + [H] | 114.5 |
| isopropyl | CC(C)c1ccc2ccc(C(F)(F)F)nc2c1 | CC(C)c1ccc2c[c]c(C(F)(F)F)nc2c1 + [H] | 114.5 |
| acetyl | CC(=O)c1ccc2ccc(C(F)(F)F)nc2c1 | CC(=O)c1ccc2c[c]c(C(F)(F)F)nc2c1 + [H] | 114.5 |
| methyl | Cc1ccc2ccc(C(F)(F)F)nc2c1 | Cc1ccc2c[c]c(C(F)(F)F)nc2c1 + [H] | 114.5 |
| ethyl | CCc1ccc2ccc(C(F)(F)F)nc2c1 | CCc1ccc2c[c]c(C(F)(F)F)nc2c1 + [H] | 114.5 |
| aminomethyl | NCc1ccc2ccc(C(F)(F)F)nc2c1 | NCc1ccc2c[c]c(C(F)(F)F)nc2c1 + [H] | 114.5 |
| cyclopropyl | FC(F)(F)c1ccc2ccc(C3CC3)cc2n1 | FC(F)(F)c1[c]cc2ccc(C3CC3)cc2n1 + [H] | 114.5 |
| methoxycarbonyl | COC(=O)c1ccc2ccc(C(F)(F)F)nc2c1 | COC(=O)c1ccc2c[c]c(C(F)(F)F)nc2c1 + [H] | 114.6 |
| carboxy | O=C(O)c1ccc2ccc(C(F)(F)F)nc2c1 | O=C(O)c1ccc2c[c]c(C(F)(F)F)nc2c1 + [H] | 114.6 |
| methylthio | CSc1ccc2ccc(C(F)(F)F)nc2c1 | CSc1ccc2c[c]c(C(F)(F)F)nc2c1 + [H] | 114.6 |
| ethynyl | C#Cc1ccc2ccc(C(F)(F)F)nc2c1 | C#Cc1ccc2c[c]c(C(F)(F)F)nc2c1 + [H] | 114.6 |
| hydroxymethyl | OCc1ccc2ccc(C(F)(F)F)nc2c1 | OCc1ccc2c[c]c(C(F)(F)F)nc2c1 + [H] | 114.6 |
| acetoxy | CC(=O)Oc1ccc2ccc(C(F)(F)F)nc2c1 | CC(=O)Oc1ccc2c[c]c(C(F)(F)F)nc2c1 + [H] | 114.6 |
| carbamoyl | NC(=O)c1ccc2ccc(C(F)(F)F)nc2c1 | NC(=O)c1ccc2c[c]c(C(F)(F)F)nc2c1 + [H] | 114.6 |
| formyl | O=Cc1ccc2ccc(C(F)(F)F)nc2c1 | O=Cc1ccc2c[c]c(C(F)(F)F)nc2c1 + [H] | 114.6 |
| acetamido | CC(=O)Nc1ccc2ccc(C(F)(F)F)nc2c1 | CC(=O)Nc1ccc2c[c]c(C(F)(F)F)nc2c1 + [H] | 114.7 |
| dimethylamino | CN(C)c1ccc2ccc(C(F)(F)F)nc2c1 | CN(C)c1ccc2c[c]c(C(F)(F)F)nc2c1 + [H] | 114.7 |
| methoxy | COc1ccc2ccc(C(F)(F)F)nc2c1 | COc1ccc2c[c]c(C(F)(F)F)nc2c1 + [H] | 114.7 |
| mercapto | FC(F)(F)c1ccc2ccc(S)cc2n1 | FC(F)(F)c1[c]cc2ccc(S)cc2n1 + [H] | 114.7 |
| trifluoromethyl | FC(F)(F)c1ccc2ccc(C(F)(F)F)nc2c1 | FC(F)(F)c1ccc2c[c]c(C(F)(F)F)nc2c1 + [H] | 114.7 |
| chloro | FC(F)(F)c1ccc2ccc(Cl)cc2n1 | FC(F)(F)c1[c]cc2ccc(Cl)cc2n1 + [H] | 114.7 |
| amino | Nc1ccc2ccc(C(F)(F)F)nc2c1 | Nc1ccc2c[c]c(C(F)(F)F)nc2c1 + [H] | 114.7 |
| methylsulfonyl | CS(=O)(=O)c1ccc2ccc(C(F)(F)F)nc2c1 | CS(=O)(=O)c1ccc2c[c]c(C(F)(F)F)nc2c1 + [H] | 114.8 |
| hydroxy | Oc1ccc2ccc(C(F)(F)F)nc2c1 | Oc1ccc2c[c]c(C(F)(F)F)nc2c1 + [H] | 114.8 |
| fluoro | Fc1ccc2ccc(C(F)(F)F)nc2c1 | Fc1ccc2c[c]c(C(F)(F)F)nc2c1 + [H] | 114.8 |
| bromo | FC(F)(F)c1ccc2ccc(Br)cc2n1 | FC(F)(F)c1[c]cc2ccc(Br)cc2n1 + [H] | 114.8 |
| cyano | N#Cc1ccc2ccc(C(F)(F)F)nc2c1 | N#Cc1ccc2c[c]c(C(F)(F)F)nc2c1 + [H] | 114.8 |
| nitro | O=[N+]([O-])c1ccc2ccc(C(F)(F)F)nc2c1 | O=[N+]([O-])c1ccc2c[c]c(C(F)(F)F)nc2c1 + [H] | 114.9 |

Imine formation with methylamine with CN:

| substituent | molecule | product | reaction enthalpy (kcal/mol) |
| --- | --- | --- | --- |
| isopropenyl | C=C(C)CC(=O)c1ccc([N+](=O)[O-])cc1 | C=C(C)CC(=NC)c1ccc([N+](=O)[O-])cc1 + O | -2.4 |
| carboxy | O=C(O)CC(=O)c1ccc([N+](=O)[O-])cc1 | CN=C(CC(=O)O)c1ccc([N+](=O)[O-])cc1 + O | -2.4 |
| acetoxy | CC(=O)OCC(=O)c1ccc([N+](=O)[O-])cc1 | CN=C(COC(C)=O)c1ccc([N+](=O)[O-])cc1 + O | -1.3 |
| H | CC(=O)c1ccc([N+](=O)[O-])cc1 | CN=C(C)c1ccc([N+](=O)[O-])cc1 + O | -1.1 |
| dihydroxyboryl | O=C(CB(O)O)c1ccc([N+](=O)[O-])cc1 | CN=C(CB(O)O)c1ccc([N+](=O)[O-])cc1 + O | -0.8 |
| cyclobutyl | O=C(CC1CCC1)c1ccc([N+](=O)[O-])cc1 | CN=C(CC1CCC1)c1ccc([N+](=O)[O-])cc1 + O | -0.5 |

Proton affinity:

| substituent | molecule | product | proton affinity (kcal/mol) |
| --- | --- | --- | --- |
| nitro | NC(F)C(=O)NC[N+](=O)[O-] | NC(F)C(=[OH+])NC[N+](=O)[O-] | 199.7 |
| cyano | N#CCNC(=O)C(N)F | N#CCNC(=[OH+])C(N)F | 202.3 |
| fluoro | NC(F)C(=O)NCF | NC(F)C(=[OH+])NCF | 204.4 |
| trifluoromethyl | NC(F)C(=O)NCC(F)(F)F | NC(F)C(=[OH+])NCC(F)(F)F | 205.5 |
| chloro | NC(F)C(=O)NCCl | NC(F)C(=[OH+])NCCl | 205.8 |
| bromo | NC(F)C(=O)NCBr | NC(F)C(=[OH+])NCBr | 206.2 |
| methylsulfonyl | CS(=O)(=O)CNC(=O)C(N)F | CS(=O)(=O)CNC(=[OH+])C(N)F | 206.6 |
| hydroxy | NC(F)C(=O)NCO | NC(F)C(=[OH+])NCO | 207.9 |
| mercapto | NC(F)C(=O)NCS | NC(F)C(=[OH+])NCS | 209.3 |
| methoxy | COCNC(=O)C(N)F | COCNC(=[OH+])C(N)F | 211.1 |
| ethynyl | C#CCNC(=O)C(N)F | C#CCNC(=[OH+])C(N)F | 211.2 |
| formyl | NC(F)C(=O)NCC=O | NC(F)C(=[OH+])NCC=O | 211.8 |
| 4-(trifluoromethyl)phenyl | NC(F)C(=O)NCc1ccc(C(F)(F)F)cc1 | NC(F)C(=[OH+])NCc1ccc(C(F)(F)F)cc1 | 211.9 |
| carboxy | NC(F)C(=O)NCC(=O)O | NC(F)C(=[OH+])NCC(=O)O | 211.9 |
| methylthio | CSCNC(=O)C(N)F | CSCNC(=[OH+])C(N)F | 212.2 |
| H | CNC(=O)C(N)F | CNC(=[OH+])C(N)F | 213.5 |
| acetoxy | CC(=O)OCNC(=O)C(N)F | CC(=O)OCNC(=[OH+])C(N)F | 213.6 |
| dimethylamino | CN(C)CNC(=O)C(N)F | CN(C)CNC(=[OH+])C(N)F | 214.3 |
| amino | NCNC(=O)C(N)F | NCNC(=[OH+])C(N)F | 214.6 |
| methoxycarbonyl | COC(=O)CNC(=O)C(N)F | COC(=O)CNC(=[OH+])C(N)F | 214.9 |
| vinyl | C=CCNC(=O)C(N)F | C=CCNC(=[OH+])C(N)F | 215.0 |
| acetyl | CC(=O)CNC(=O)C(N)F | CC(=O)CNC(=[OH+])C(N)F | 215.1 |
| methyl | CCNC(=O)C(N)F | CCNC(=[OH+])C(N)F | 215.1 |
| isopropenyl | C=C(C)CNC(=O)C(N)F | C=C(C)CNC(=[OH+])C(N)F | 215.3 |
| ethyl | CCCNC(=O)C(N)F | CCCNC(=[OH+])C(N)F | 216.0 |
| phenyl | NC(F)C(=O)NCc1ccccc1 | NC(F)C(=[OH+])NCc1ccccc1 | 216.1 |
| carbamoyl | NC(=O)CNC(=O)C(N)F | NC(=O)CNC(=[OH+])C(N)F | 216.5 |
| isopropyl | CC(C)CNC(=O)C(N)F | CC(C)CNC(=[OH+])C(N)F | 216.7 |
| cyclopropyl | NC(F)C(=O)NCC1CC1 | NC(F)C(=[OH+])NCC1CC1 | 217.1 |
| tert-butyl | CC(C)(C)CNC(=O)C(N)F | CC(C)(C)CNC(=[OH+])C(N)F | 217.2 |
| hydroxymethyl | NC(F)C(=O)NCCO | NC(F)C(=[OH+])NCCO | 217.5 |
| benzyl | NC(F)C(=O)NCCc1ccccc1 | NC(F)C(=[OH+])NCCc1ccccc1 | 219.8 |
| 2-oxopropyl | CC(=O)CCNC(=O)C(N)F | CC(=O)CCNC(=[OH+])C(N)F | 220.0 |
| acetamido | CC(=O)NCNC(=O)C(N)F | CC(=O)NCNC(=[OH+])C(N)F | 221.3 |
| aminomethyl | NCCNC(=O)C(N)F | NCCNC(=[OH+])C(N)F | 221.9 |